## Tautomeric equilibria, calculated (gas phase, 298.15 K, ±1.5 to 4 kJ/mol)

tautomer A: tautomer B; ΔH (A to B) (kJ/mol); ΔG (A to B) (kJ/mol)
- COC(=O)N1CCC([N+](=O)[O-])CC1=O: COC(=O)N1CCC(=[N+]([O-])O)CC1=O; 40.0; 40.2
- COC(=O)N1CCC([N+](=O)[O-])CC1=O: COC(=O)N1CCC([N+](=O)[O-])C=C1O; 33.0; 36.6
- COC(=O)N1CCC([N+](=O)[O-])CC1=O: COC(=O)N1CCC(=[N+]([O-])O)C=C1O; 56.7; 59.7
- CC#CC(CS)N=O: CC#CC(CS)=NO; -78.8; -77.1
- CC(=O)Oc1ccnc(C=O)c1: C=C(O)Oc1ccnc(C=O)c1; 105.1; 106.8
- C#CCC(CCl)N=O: C#CCC(CCl)=NO; -66.1; -66.2
- C#CCC(C=O)CCOC: C#CCC(=CO)CCOC; 17.1; 19.2
- Cc1ccc(C2COC(=O)C2)cc1: Cc1ccc(C2C=C(O)OC2)cc1; 99.0; 97.5
- O=C(S)CC(=O)CCl: OC(S)=CC(O)=CCl; 70.6; 72.1
- O=C(S)CC(=O)CCl: OC(=S)CC(O)=CCl; 48.4; 51.0
- O=C(S)CC(=O)CCl: O=C(CCl)CC(O)=S; 21.7; 21.8
- O=C(S)CC(=O)CCl: O=C(S)CC(O)=CCl; 30.4; 31.6
- CC(C)C=Cn1cc(OC(O)(CF)Cc2ncncn2)cn1: CC(C)C=Cn1cc(OC(O)(C=C2N=CN=CN2)CF)cn1; 82.3; 79.5
- CC(C)C=Cn1cc(OC(O)(CF)Cc2ncncn2)cn1: CC(C)C=Cn1cc(OC(O)(C=C2N=CNC=N2)CF)cn1; 75.4; 74.9